**Computed acidities (gas phase, 298.15 K, ±1.9 kJ/mol)**

**NCC(=O)c1cccc(Br)c1**

ion formed	atom	deprotonation enthalpy (kJ/mol)
N[CH-]C(=O)c1cccc(Br)c1	C	1474
[NH-]CC(=O)c1cccc(Br)c1	N	1565

**CNC1CCCC1N**

ion formed	atom	deprotonation enthalpy (kJ/mol)
C[N-]C1CCCC1N	N	1613
CNC1CCCC1[NH-]	N	1627

**CC(O)OS(C)(=O)=O**

ion formed	atom	deprotonation enthalpy (kJ/mol)
[CH2-]S(=O)(=O)OC(C)O	C	1493